Calculated forces (±0.2 kcal/mol/Å), one bond to hydrogen stretched or pressed. Atoms in the order of the SMILES, hydrogens last

molecule,bond,relaxed length (Å),length (Å),"force on H, away from its neighbour (kcal/mol/Å)",energy above the relaxed shape (kcal/mol)
C#C[C@@H](C=C)C[C@@H](C=C)[N+](=O)[O-],C8–H21,1.083,0.954,152.8,8.7
N[C@@H](C=O)C(=O)NCC(=O)O,N7–H16,1.009,1.210,-111.4,13.8